**Conformers (calculated, gas phase, atoms numbered as in the SMILES, hydrogens last, machine-learned potential, ±0.4 kJ/mol)**

CC[C@@H](C)c1nc2c([nH]1)C[C@@H](C(=O)OC)C[C@@H](C)[C@@H]2C(C)(C)C:

conformer: shape | ΔE (kJ/mol)
1: C1-C2-C3-C4 180°; C2-C3-C5-N6 125°; C10-C11-C12-O13 -2°; C11-C12-O14-C15 -179°; C17-C19-C20-C21 43° | 0.0
2: C1-C2-C3-C4 175°; C2-C3-C5-N6 -42°; C10-C11-C12-O13 8°; C11-C12-O14-C15 -178°; C17-C19-C20-C21 53° | 1.5
3: C1-C2-C3-C4 -63°; C2-C3-C5-N6 66°; C10-C11-C12-O13 -2°; C11-C12-O14-C15 -179°; C17-C19-C20-C21 42° | 2.4
4: C1-C2-C3-C4 61°; C2-C3-C5-N6 -55°; C10-C11-C12-O13 -3°; C11-C12-O14-C15 -179°; C17-C19-C20-C21 -81° | 4.5
5: C1-C2-C3-C4 62°; C2-C3-C5-N6 111°; C10-C11-C12-O13 -3°; C11-C12-O14-C15 -179°; C17-C19-C20-C21 -81° | 5.5

CC[C@@H](C)c1nc2c([nH]1)C[C@H](C(=O)OC)C[C@@H](C)[C@H]2C(C)(C)C:

1: C1-C2-C3-C4 177°; C2-C3-C5-N6 -59°; C10-C11-C12-O13 135°; C11-C12-O14-C15 -178°; C17-C19-C20-C21 180° | 0.0
2: C1-C2-C3-C4 178°; C2-C3-C5-N6 114°; C10-C11-C12-O13 126°; C11-C12-O14-C15 -179°; C17-C19-C20-C21 180° | 2.2
3: C1-C2-C3-C4 62°; C2-C3-C5-N6 113°; C10-C11-C12-O13 -93°; C11-C12-O14-C15 -176°; C17-C19-C20-C21 58° | 5.7
4: C1-C2-C3-C4 176°; C2-C3-C5-N6 107°; C10-C11-C12-O13 16°; C11-C12-O14-C15 -178°; C17-C19-C20-C21 -74° | 7.4

OB(O)N1C=CC=CC1:

1: H10-O1-B2-O3 -171°; O1-B2-O3-H11 4°; O1-B2-N4-C5 7° | 0.0
2: H10-O1-B2-O3 1°; O1-B2-O3-H11 3°; O1-B2-N4-C5 2° | 6.3
3: H10-O1-B2-O3 -168°; O1-B2-O3-H11 -170°; O1-B2-N4-C5 13° | 15.6

17
OB(O)N1C=CC=CC1 conformer 1, 0.0 kJ/mol
O 1.7920 -1.4358 1.7412
B 0.4915 -1.2001 1.3731
O -0.5052 -1.7114 2.1561
N 0.1228 -0.4574 0.2117
C 1.0451 -0.0182 -0.7327
C 0.7770 1.0154 -1.5539
C -0.4512 1.7654 -1.3477
C -1.4299 1.2332 -0.6023
C -1.2779 -0.1809 -0.1127
H 2.4424 -0.9516 1.2346
H -0.1457 -2.1443 2.9313
H 1.9953 -0.5356 -0.7654
H 1.5074 1.3266 -2.2836
H -0.5382 2.7631 -1.7548
H -2.3372 1.7766 -0.3796
H -1.6141 -0.8795 -0.8907
H -1.8739 -0.3655 0.7753

17
OB(O)N1C=CC=CC1 conformer 2, 6.3 kJ/mol
O -1.4786 1.4025 1.8703
B -1.3884 0.2384 1.1456
O -2.3621 -0.7303 1.1040
N -0.2026 0.0173 0.3944
C 0.8569 0.9206 0.4138
C 1.7973 0.9188 -0.5504
C 1.6145 0.0548 -1.7051
C 0.7186 -0.9406 -1.6516
C 0.0312 -1.2241 -0.3450
H -2.2796 1.4966 2.3817
H -3.1548 -0.5214 1.5947
H 0.8392 1.6481 1.2111
H 2.6041 1.6333 -0.5118
H 2.1607 0.2637 -2.6143
H 0.5086 -1.5682 -2.5061
H 0.6585 -1.8907 0.2628
H -0.9236 -1.7188 -0.4942

17
OB(O)N1C=CC=CC1 conformer 3, 15.6 kJ/mol
O -1.0816 -1.8667 -2.0030
B -1.3195 -0.7263 -1.2903
O -2.5857 -0.2272 -1.3980
N -0.3001 -0.0989 -0.4910
C 1.0422 -0.4532 -0.6031
C 1.9307 -0.2044 0.3777
C 1.4414 0.3276 1.6377
C 0.2146 0.8632 1.6937
C -0.5705 1.0135 0.4182
H -0.2603 -2.3007 -1.7780
H -2.7013 0.6406 -1.0163
H 1.3323 -0.9503 -1.5190
H 2.9648 -0.4821 0.2502
H 2.0518 0.2411 2.5253
H -0.2109 1.2249 2.6187
H -0.3123 1.9655 -0.0671
H -1.6354 1.0333 0.6443

CC(C)(C)c1cc(C(F)(F)F)ccc1S(N)(=O)=O:

1: C1-C2-C5-C6 -133°; C6-C7-C8-F9 8°; C13-C14-S15-N16 100°; C14-S15-N16-H31 -70° | 0.0
2: C1-C2-C5-C6 101°; C6-C7-C8-F9 74°; C13-C14-S15-N16 102°; C14-S15-N16-H31 -123° | 0.9
3: C1-C2-C5-C6 136°; C6-C7-C8-F9 85°; C13-C14-S15-N16 18°; C14-S15-N16-H31 113° | 3.0
4: C1-C2-C5-C6 21°; C6-C7-C8-F9 85°; C13-C14-S15-N16 128°; C14-S15-N16-H31 -105° | 12.0

CS(=O)(=O)C1C[C@@H]2CCC[C@H]2C1:

conformer: shape; ΔE (kJ/mol)
1: C1-S2-C5-C6 -60°; 0.0
2: C1-S2-C5-C6 -56°; 5.0

CS[SiH2]CCN:

conformer: shape | ΔE (kJ/mol)
1: C1-S2-Si3-C4 -57°; S2-Si3-C4-C5 -55°; Si3-C4-C5-N6 74°; C4-C5-N6-H16 171° | 0.0
2: C1-S2-Si3-C4 58°; S2-Si3-C4-C5 55°; Si3-C4-C5-N6 -175°; C4-C5-N6-H16 179° | 3.0
3: C1-S2-Si3-C4 -180°; S2-Si3-C4-C5 -59°; Si3-C4-C5-N6 178°; C4-C5-N6-H16 63° | 5.0
4: C1-S2-Si3-C4 64°; S2-Si3-C4-C5 -179°; Si3-C4-C5-N6 175°; C4-C5-N6-H16 63° | 5.7
5: C1-S2-Si3-C4 179°; S2-Si3-C4-C5 177°; Si3-C4-C5-N6 176°; C4-C5-N6-H16 62° | 6.6

17
CS[SiH2]CCN conformer 1, 0.0 kJ/mol
C 1.4487 0.1849 1.9505
S -0.0015 -0.9190 1.9726
Si 0.0998 -1.6441 -0.0234
C 0.0571 -0.3134 -1.3365
C -1.1226 0.6560 -1.2947
N -0.9754 1.5986 -0.1851
H 2.3464 -0.3690 1.6878
H 1.5580 0.5786 2.9567
H 1.2882 1.0053 1.2556
H 1.3437 -2.4242 -0.2032
H -1.0718 -2.5345 -0.1461
H 0.0530 -0.8545 -2.2890
H 0.9875 0.2582 -1.3088
H -2.0621 0.0903 -1.2598
H -1.1398 1.2378 -2.2165
H -1.6730 2.3271 -0.2550
H -1.1361 1.1219 0.6949

17
CS[SiH2]CCN conformer 2, 3.0 kJ/mol
C 1.6768 -0.4516 -2.0490
S -0.0074 -1.1322 -2.1822
Si -0.2916 -1.6689 -0.1481
C -0.1155 -0.2013 0.9945
C -1.0283 0.9691 0.6610
N -0.7387 2.1026 1.5390
H 1.6829 0.4544 -1.4487
H 2.0019 -0.2119 -3.0570
H 2.3566 -1.1852 -1.6224
H -1.6511 -2.2404 -0.0864
H 0.6994 -2.6937 0.2454
H 0.9226 0.1410 0.9881
H -0.3128 -0.5548 2.0125
H -2.0729 0.6379 0.7094
H -0.8487 1.2895 -0.3660
H -1.3323 2.8889 1.3102
H -0.9410 1.8566 2.4996

17
CS[SiH2]CCN conformer 3, 5.0 kJ/mol
C 1.3973 2.0813 -2.3270
S 0.4657 0.5831 -1.8772
Si 0.9636 0.5092 0.1854
C 0.1199 -0.9782 0.9274
C -1.3969 -0.9725 0.7904
N -1.9566 -2.1940 1.3671
H 1.0154 2.9466 -1.7917
H 1.2594 2.2319 -3.3935
H 2.4565 1.9524 -2.1197
H 2.4317 0.4195 0.3411
H 0.5244 1.7626 0.8402
H 0.3946 -1.0196 1.9868
H 0.5197 -1.8847 0.4679
H -1.6692 -0.9506 -0.2654
H -1.7986 -0.0563 1.2404
H -1.7636 -2.2263 2.3601
H -2.9633 -2.2040 1.2677

17
CS[SiH2]CCN conformer 4, 5.7 kJ/mol
C 1.0288 0.8071 -2.8051
S -0.7818 0.6540 -2.6821
Si -0.8946 -0.5861 -0.9650
C -0.2351 0.2535 0.5677
C -0.2841 -0.6258 1.8103
N 0.3533 0.0548 2.9373
H 1.4926 -0.1724 -2.8890
H 1.2353 1.3761 -3.7068
H 1.4346 1.3404 -1.9504
H -0.1230 -1.8277 -1.1995
H -2.3255 -0.9160 -0.8147
H 0.7988 0.5641 0.3979
H -0.8143 1.1670 0.7308
H -1.3237 -0.9118 2.0113
H 0.2698 -1.5488 1.6307
H -0.1573 0.8994 3.1625
H 0.3261 -0.5278 3.7640